**Reaction enthalpies from bond strengths (computed, gas phase, 298.15 K, bond dissociation enthalpies in kJ/mol, from a machine-learned potential, ±3 kJ/mol)**

O=S(=O)(CCl)NCc1ccccc1 + BrBr → Br + O=S(=O)(NCc1ccccc1)C(Cl)Br: ΔH -18 kJ/mol
  broken: H-C in O=S(=O)(CCl)NCc1ccccc1 411, Br-Br in BrBr 192
  formed: H-Br in Br 365, C-Br in O=S(=O)(NCc1ccccc1)C(Cl)Br 256